Conformers of NC[C@@H](O)[C@H](O)C[C@H]1CO1 (computed, isolated molecules, atoms numbered as in the SMILES, hydrogens last, ±0.004 eV):

| conformer | shape | relative energy (eV) |
| --- | --- | --- |
| 1 | H11-N1-C2-C3 80°; N1-C2-C3-O4 53°; C2-C3-O4-H16 -39°; C2-C3-C5-O6 -176°; C3-C5-O6-H18 44°; hydrogen bond O4-H···N1 2.14 Å; hydrogen bond O6-H···O4 2.17 Å | 0.000 |
| 2 | H11-N1-C2-C3 164°; N1-C2-C3-O4 -42°; C2-C3-O4-H16 29°; C2-C3-C5-O6 -50°; C3-C5-O6-H18 -157°; hydrogen bond N1-H···O6 2.20 Å; hydrogen bond O4-H···N1 2.03 Å; hydrogen bond O6-H···O10 1.99 Å | 0.012 |
| 3 | H11-N1-C2-C3 -52°; N1-C2-C3-O4 56°; C2-C3-O4-H16 166°; C2-C3-C5-O6 -169°; C3-C5-O6-H18 -162°; hydrogen bond O4-H···O6 2.10 Å; hydrogen bond O6-H···O10 1.99 Å | 0.096 |
| 4 | H11-N1-C2-C3 75°; N1-C2-C3-O4 -61°; C2-C3-O4-H16 100°; C2-C3-C5-O6 -81°; C3-C5-O6-H18 59°; hydrogen bond O4-H···O6 2.05 Å; hydrogen bond O6-H···N1 2.04 Å | 0.107 |
| 5 | H11-N1-C2-C3 -54°; N1-C2-C3-O4 176°; C2-C3-O4-H16 73°; C2-C3-C5-O6 -61°; C3-C5-O6-H18 -157°; hydrogen bond O6-H···O10 1.98 Å | 0.121 |